# Calculated conformers of C=CCC/N=C/CC#N (isolated molecules, atoms numbered as in the SMILES, hydrogens last, ±0.4 kJ/mol)

conformer: shape, energy above the lowest (kJ/mol)
1: C1-C2-C3-C4 -114°; C2-C3-C4-N5 70°; C3-C4-N5-C6 -110°; N5-C6-C7-C8 129°, 0.0
2: C1-C2-C3-C4 -106°; C2-C3-C4-N5 71°; C3-C4-N5-C6 -103°; N5-C6-C7-C8 -120°, 0.1
3: C1-C2-C3-C4 115°; C2-C3-C4-N5 65°; C3-C4-N5-C6 -116°; N5-C6-C7-C8 -123°, 0.6
4: C1-C2-C3-C4 117°; C2-C3-C4-N5 173°; C3-C4-N5-C6 120°; N5-C6-C7-C8 129°, 1.4
5: C1-C2-C3-C4 -121°; C2-C3-C4-N5 -62°; C3-C4-N5-C6 -122°; N5-C6-C7-C8 -127°, 2.8

19
C=CCC/N=C/CC#N conformer 1, 0.0 kJ/mol
C -0.92 2.20 1.16
C 0.35 1.91 0.86
C 0.90 1.82 -0.52
C 1.34 0.40 -0.87
N 0.17 -0.45 -1.02
C -0.02 -1.33 -0.13
C -1.24 -2.20 -0.17
C -0.90 -3.61 -0.05
N -0.61 -4.73 0.06
H -1.64 2.40 0.38
H -1.26 2.24 2.19
H 1.05 1.71 1.67
H 1.76 2.48 -0.62
H 0.15 2.15 -1.25
H 2.03 0.03 -0.11
H 1.86 0.41 -1.83
H 0.67 -1.48 0.71
H -1.91 -1.94 0.65
H -1.77 -2.02 -1.11

19
C=CCC/N=C/CC#N conformer 2, 0.1 kJ/mol
C 2.05 -0.12 -0.86
C 1.81 0.60 0.24
C 1.35 0.03 1.54
C -0.13 0.34 1.80
N -0.94 -0.45 0.89
C -1.42 0.15 -0.12
C -2.21 -0.62 -1.14
C -1.58 -0.52 -2.46
N -1.07 -0.42 -3.49
H 2.35 0.34 -1.79
H 1.95 -1.20 -0.85
H 1.91 1.68 0.19
H 1.49 -1.05 1.55
H 1.93 0.45 2.36
H -0.39 0.05 2.82
H -0.31 1.41 1.68
H -1.29 1.22 -0.29
H -3.23 -0.22 -1.22
H -2.27 -1.66 -0.84

19
C=CCC/N=C/CC#N conformer 3, 0.6 kJ/mol
C -0.48 2.93 0.26
C -0.73 1.63 0.46
C -1.73 0.84 -0.32
C -1.08 -0.26 -1.15
N -0.46 -1.24 -0.28
C 0.80 -1.36 -0.34
C 1.51 -2.35 0.55
C 2.53 -1.68 1.35
N 3.33 -1.12 1.97
H 0.26 3.45 0.85
H -1.02 3.49 -0.49
H -0.18 1.10 1.23
H -2.45 0.37 0.35
H -2.28 1.50 -0.99
H -1.85 -0.77 -1.73
H -0.35 0.18 -1.85
H 1.41 -0.77 -1.02
H 2.00 -3.11 -0.05
H 0.78 -2.83 1.20

19
C=CCC/N=C/CC#N conformer 4, 1.4 kJ/mol
C -3.33 -1.27 -0.85
C -2.61 -0.17 -1.06
C -1.50 0.30 -0.17
C -0.16 0.30 -0.90
N 0.86 0.91 -0.06
C 1.86 0.20 0.25
C 2.96 0.77 1.10
C 3.26 -0.11 2.23
N 3.49 -0.83 3.11
H -3.15 -1.90 0.02
H -4.11 -1.57 -1.53
H -2.81 0.43 -1.94
H -1.43 -0.34 0.71
H -1.70 1.31 0.18
H -0.24 0.91 -1.80
H 0.11 -0.72 -1.20
H 1.98 -0.83 -0.10
H 3.87 0.88 0.51
H 2.66 1.75 1.47